Bond dissociation enthalpies, computed (isolated molecules, 298.15 K, from a machine-learned potential, ±1.8 kJ/mol)

**NCCON=O**

| bond | radicals formed | bond dissociation enthalpy (kJ/mol) |
| --- | --- | --- |
| N-O | NCC[O] + [N]=O | 173.7 |
| C-O | [CH2]CN + [O]N=O | 255.3 |
| C-C | [CH2]N + [CH2]ON=O | 340.3 |
| C-N | amino radical ([NH2]) + [CH2]CON=O | 364.4 |
| C-H | N[CH]CON=O + hydrogen atom ([H]) | 380.4 |
| C-H | NC[CH]ON=O + hydrogen atom ([H]) | 405.6 |
| N-H | [NH]CCON=O + hydrogen atom ([H]) | 422.1 |

**CP(C)C(O)CO**

| bond | radicals formed | bond dissociation enthalpy (kJ/mol) |
| --- | --- | --- |
| C-P | C[P]C + O[CH]CO | 279.9 |
| C-P | methyl radical ([CH3]) + C[P]C(O)CO | 313.7 |
| C-C | CP(C)[CH]O + [CH2]O | 338.5 |
| C-H | CP(C)[C](O)CO + hydrogen atom ([H]) | 380.4 |
| C-O | CP(C)[CH]CO + hydroxyl radical ([OH]) | 380.4 |
| C-H | CP(C)C(O)[CH]O + hydrogen atom ([H]) | 393.4 |
| C-O | [CH2]C(O)P(C)C + hydroxyl radical ([OH]) | 396.7 |
| O-H | CP(C)C([O])CO + hydrogen atom ([H]) | 400.4 |
| C-H | [CH2]P(C)C(O)CO + hydrogen atom ([H]) | 407.8 |
| O-H | CP(C)C(O)C[O] + hydrogen atom ([H]) | 441.4 |